**Binding of pairs of molecules, calculated (isolated molecules, best geometry found, against the relaxed molecules far apart, ±0.004 eV)**

pair	energy gained on contact (eV)
C=C(C)[C@@H](O)Cl with toluene, Cc1ccccc1	0.291